## Enthalpies of isomers (computed, gas phase, 298.15 K)

### C11H20OS (±1 kJ/mol)

| isomer | ΔH relative to the lowest isomer listed (kJ/mol) |
| --- | --- |
| C=C[C@@H](OC/C=C/C(C)(C)C)SC | 0 |
| C=C[C@@H](OC/C=C\C(C)(C)C)SC | 16 |

### C11H9NO2 (±1 kJ/mol)

| isomer | ΔH relative to the lowest isomer listed (kJ/mol) |
| --- | --- |
| N#Cc1ccc(C(=O)/C=C/CO)cc1 | 0 |
| N#Cc1ccc(C(=O)/C=C\CO)cc1 | 3 |

### C8H9NO2S2 (±2 kJ/mol)

| isomer | ΔH relative to the lowest isomer listed (kJ/mol) |
| --- | --- |
| NC(=O)COC(=S)Cc1cccs1 | 0 |
| CS(=O)(=O)C[C@@H](C#N)c1cccs1 | 71 |
| CS(=O)(=O)[C@@H](C#N)Cc1cccs1 | 75 |
| CS(=O)(=O)/N=C/C=C/c1cccs1 | 100 |
| CS(=O)(=O)C(=S)Cc1ccncc1 | 109 |
| C[S@@](=O)C[C@](O)(C#N)c1cccs1 | 125 |
| CS(=O)(=O)/C=C/C=N/c1cccs1 | 149 |
| O=[N+]([O-])c1ccc(CSCS)cc1 | 251 |